Computed conformers of CN(C)C/C=C/C(F)F (isolated molecules, atoms numbered as in the SMILES, hydrogens last, ±0.004 eV)

{"conformer": "1", "shape": "C1-N2-C4-C5 -69°; N2-C4-C5-C6 126°; C5-C6-C7-F8 -121°", "delta_e_ev": 0.000}
{"conformer": "2", "shape": "C1-N2-C4-C5 -161°; N2-C4-C5-C6 13°; C5-C6-C7-F8 120°", "delta_e_ev": 0.021}
{"conformer": "3", "shape": "C1-N2-C4-C5 -170°; N2-C4-C5-C6 -127°; C5-C6-C7-F8 -7°", "delta_e_ev": 0.038}
{"conformer": "4", "shape": "C1-N2-C4-C5 -77°; N2-C4-C5-C6 -15°; C5-C6-C7-F8 4°", "delta_e_ev": 0.054}
{"conformer": "5", "shape": "C1-N2-C4-C5 62°; N2-C4-C5-C6 -116°; C5-C6-C7-F8 -121°", "delta_e_ev": 0.072}